Conformers (computed, gas phase, atoms numbered as in the SMILES, hydrogens last, ±0.4 kJ/mol)

O=C1CC[C@H]([N+](=O)[O-])C[C@H]1S:

conformer: shape | relative energy (kJ/mol)
- 1: C4-C5-N6-O7 53°; C9-C10-S11-H20 118° | 0.00
- 2: C4-C5-N6-O7 -64°; C9-C10-S11-H20 -178° | 0.58
- 3: C4-C5-N6-O7 53°; C9-C10-S11-H20 -62° | 3.22
- 4: C4-C5-N6-O7 -63°; C9-C10-S11-H20 57° | 6.99
- 5: C4-C5-N6-O7 -62°; C9-C10-S11-H20 -68° | 7.98

O=C1CC[C@H]([N+](=O)[O-])C[C@@H]1S:

- 1: C4-C5-N6-O7 -58°; C9-C10-S11-H20 -120° | 0.00
- 2: C4-C5-N6-O7 10°; C9-C10-S11-H20 -179° | 2.68
- 3: C4-C5-N6-O7 -58°; C9-C10-S11-H20 60° | 3.97
- 4: C4-C5-N6-O7 171°; C9-C10-S11-H20 -63° | 6.12
- 5: C4-C5-N6-O7 149°; C9-C10-S11-H20 -145° | 9.39

O=C1CC[C@H](c2ccccc2)C[C@H]1Br:

conformer: shape; relative energy (kJ/mol)
- 1: C4-C5-C6-C7 -59°; 0.00
- 2: C4-C5-C6-C7 130°; 19.50
- 3: C4-C5-C6-C7 -70°; 25.45

O=C1CC[C@H](c2ccccc2)C[C@@H]1Br:

- 1: C4-C5-C6-C7 117°; 0.00
- 2: C4-C5-C6-C7 -62°; 10.72
- 3: C4-C5-C6-C7 -55°; 18.98